(AlP)24 clusters by shape (±0.017 eV), calculated

| shape | neighbours per atom | length × width × height (Å) | energy above the lowest of the shapes tried (eV) |
| --- | --- | --- | --- |
| stack of 6 rings of 8 atoms | 3.7 | 12.2 × 6.1 × 6.1 | 6.97 |
| hollow cage | 3.0 | 11.3 × 10.9 × 7.9 | 7.05 |
| stack of 8 rings of 6 atoms | 3.8 | 16.7 × 5.2 × 4.6 | 3.55 |
| irregular | 3.5 | 10.7 × 9.3 × 6.1 | 0.00 |

Lowest (Å):
Al 0.607 0.549 -0.230
P 0.179 -0.763 1.609
Al 0.668 -0.379 5.552
P 0.039 0.081 7.704
P -0.842 2.370 0.187
Al 0.014 1.526 2.225
P 0.027 1.633 4.631
Al 0.177 2.463 6.941
Al 0.193 4.517 0.032
P 0.036 5.347 2.342
Al 0.012 5.454 4.747
P -0.853 4.611 6.782
P 0.061 6.898 -0.731
Al 0.682 7.358 1.422
P 0.178 7.743 5.365
Al 0.597 6.430 7.206
P 2.459 0.508 -1.621
Al 2.277 -1.007 2.491
P 2.252 -1.821 4.691
Al 2.266 0.406 8.073
Al 2.922 2.390 -0.366
P 2.244 2.417 1.973
Al 2.286 2.295 4.378
P 2.216 2.676 8.248
P 2.237 4.301 -1.266
Al 2.292 4.681 2.603
P 2.240 4.560 5.007
Al 2.908 4.585 7.349
Al 2.289 6.571 -1.093
P 2.265 8.798 2.290
Al 2.280 7.984 4.490
P 2.443 6.468 8.603
Al 4.196 0.133 -0.179
P 4.514 -0.818 1.849
Al 3.868 -0.436 5.547
P 4.489 -0.042 7.730
P 5.280 2.356 0.198
Al 4.447 1.519 2.279
P 4.547 1.603 4.679
Al 4.343 2.255 6.994
Al 4.359 4.718 -0.005
P 4.555 5.371 2.311
Al 4.445 5.453 4.711
P 5.268 4.616 6.795
P 4.511 7.016 -0.740
Al 3.881 7.410 1.440
P 4.514 7.791 5.140
Al 4.186 6.841 7.168

---

(CsCl)24 clusters by shape (±0.017 eV)

| shape | neighbours per atom | length × width × height (Å) | energy above the lowest of the shapes tried (eV) |
| --- | --- | --- | --- |
| stack of 4 rings of 12 atoms | 3.5 | 12.7 × 12.6 × 10.0 | 4.35 |
| block of 2 × 4 × 6 atoms | 4.2 | 17.0 × 10.2 × 3.5 | 0.72 |
| stack of 8 rings of 6 atoms | 3.8 | 23.4 × 6.8 × 5.9 | 2.47 |
| block of 3 × 4 × 4 atoms | 4.3 | 10.4 × 10.3 × 6.9 | 0.00 |
| stack of 6 rings of 8 atoms | 3.7 | 16.7 × 8.2 × 8.2 | 3.08 |

Lowest (Å):
Cs (0.25, 0.30, 0.30); Cl (0.16, 0.23, 3.55); Cs (0.14, 0.18, 6.95); Cl (0.23, 0.35, 10.21); Cl (0.15, 3.55, 0.23); Cs (0.08, 3.61, 3.61); Cl (0.10, 3.56, 7.01); Cs (0.13, 3.61, 10.39); Cs (0.14, 6.96, 0.19); Cl (0.10, 7.01, 3.57); Cs (0.08, 6.96, 6.96); Cl (0.15, 7.01, 10.35); Cl (0.24, 10.21, 0.37); Cs (0.15, 10.39, 3.62); Cl (0.16, 10.34, 7.03); Cs (0.25, 10.27, 10.28); Cl (3.53, 0.21, 0.21); Cs (3.53, 0.12, 3.63); Cl (3.53, 0.15, 7.00); Cs (3.52, 0.16, 10.41); Cs (3.53, 3.62, 0.12); Cl (3.53, 3.54, 3.54); Cs (3.52, 3.57, 7.01); Cl (3.52, 3.57, 10.43); Cl (3.52, 7.00, 0.14); Cs (3.52, 7.00, 3.56); Cl (3.53, 7.03, 7.02); Cs (3.52, 6.94, 10.44); Cs (3.53, 10.40, 0.16); Cl (3.53, 10.42, 3.57); Cs (3.53, 10.45, 6.95); Cl (3.53, 10.36, 10.36); Cs (6.81, 0.30, 0.31); Cl (6.91, 0.23, 3.56); Cs (6.92, 0.18, 6.96); Cl (6.81, 0.36, 10.22); Cl (6.91, 3.55, 0.23); Cs (6.97, 3.61, 3.62); Cl (6.95, 3.56, 7.01); Cs (6.91, 3.61, 10.39); Cs (6.91, 6.96, 0.18); Cl (6.95, 7.01, 3.56); Cs (6.97, 6.96, 6.96); Cl (6.90, 7.01, 10.34); Cl (6.81, 10.21, 0.36); Cs (6.92, 10.38, 3.62); Cl (6.91, 10.34, 7.02); Cs (6.81, 10.27, 10.27)

---

(CsF)18 clusters by shape (from a machine-learned potential, ±0.017 eV)

| shape | neighbours per atom | length × width × height (Å) | energy above the lowest of the shapes tried (eV) |
| --- | --- | --- | --- |
| block of 2 × 3 × 6 atoms | 4.0 | 14.5 × 5.9 × 3.2 | 0.24 |
| stack of 3 rings of 12 atoms | 3.3 | 10.9 × 10.9 × 5.7 | 2.78 |
| block of 3 × 3 × 4 atoms | 4.2 | 8.9 × 6.0 × 6.0 | 0.00 |
| hollow cage | 3.0 | 11.9 × 8.2 × 7.7 | 2.57 |
| stack of 6 rings of 6 atoms | 3.7 | 14.3 × 5.9 × 5.1 | 0.82 |

Lowest (Å):
Cs 0.252 0.268 0.304
F 0.210 0.228 3.020
Cs 0.128 0.144 6.020
F 0.319 0.334 8.700
F 0.190 3.067 0.323
Cs 0.045 3.071 3.260
F 0.134 3.073 6.125
Cs 0.115 3.075 9.089
Cs 0.266 5.866 0.299
F 0.225 5.913 3.016
Cs 0.143 6.000 6.017
F 0.334 5.813 8.696
F 3.051 0.192 0.322
Cs 3.052 0.048 3.260
F 3.056 0.137 6.124
Cs 3.059 0.116 9.089
Cs 3.058 3.060 0.230
F 3.060 3.062 3.123
Cs 3.063 3.065 6.185
F 3.066 3.067 9.073
F 3.066 5.928 0.318
Cs 3.068 6.077 3.256
F 3.071 5.994 6.119
Cs 3.075 6.019 9.084
Cs 5.850 0.254 0.298
F 5.895 0.212 3.014
Cs 5.983 0.129 6.015
F 5.798 0.319 8.695
F 5.926 3.053 0.316
Cs 6.074 3.055 3.254
F 5.992 3.057 6.118
Cs 6.018 3.059 9.083
Cs 5.864 5.852 0.294
F 5.910 5.898 3.011
Cs 5.999 5.984 6.011
F 5.814 5.798 8.690

---

(RbCl)2 clusters by shape (machine-learned potential, ±0.4 kcal/mol)

| shape | neighbours per atom | length × width × height (Å) | energy above the lowest (kcal/mol) |
| --- | --- | --- | --- |
| chain | 1.5 | 8.9 × 0.0 × 0.0 | 24.0 |
| flat ring | 2.0 | 3.0 × 3.0 × 0.0 | 0.0 |

Lowest (Å):
atom,x,y,z
Rb,0.778,-0.831,-4.695
Cl,2.259,0.273,-2.350
Cl,-0.401,-2.987,-2.999
Rb,1.051,-1.862,-0.647